Computed conformers (gas phase, atoms numbered as in the SMILES, hydrogens last, ±0.004 eV):

CN[C@H]1C[C@H]2C[C@H]2[C@H]1NC(=O)C/C=C/c1ccccc1NO

| conformer | shape | energy above the lowest (eV) |
| --- | --- | --- |
| 1 | C1-N2-C3-C4 166°; C7-C8-N9-C10 -72°; C8-N9-C10-O11 5°; N9-C10-C12-C13 26°; C10-C12-C13-C14 -110° | 0.000 |
| 2 | C1-N2-C3-C4 138°; C7-C8-N9-C10 -83°; C8-N9-C10-O11 -7°; N9-C10-C12-C13 180°; C10-C12-C13-C14 -113° | 0.022 |
| 3 | C1-N2-C3-C4 79°; C7-C8-N9-C10 -162°; C8-N9-C10-O11 -1°; N9-C10-C12-C13 -129°; C10-C12-C13-C14 127° | 0.034 |
| 4 | C1-N2-C3-C4 165°; C7-C8-N9-C10 -69°; C8-N9-C10-O11 1°; N9-C10-C12-C13 -103°; C10-C12-C13-C14 0° | 0.043 |

CN[C@H]1C[C@H]2C[C@H]2[C@@H]1NC(=O)C/C=C\c1ccccc1NO

| conformer | shape | energy above the lowest (eV) |
| --- | --- | --- |
| 1 | C1-N2-C3-C4 60°; C7-C8-N9-C10 -69°; C8-N9-C10-O11 6°; N9-C10-C12-C13 26°; C10-C12-C13-C14 57°; hydrogen bond O22-H···N2 1.87 Å | 0.000 |
| 2 | C1-N2-C3-C4 62°; C7-C8-N9-C10 66°; C8-N9-C10-O11 -9°; N9-C10-C12-C13 63°; C10-C12-C13-C14 -123° | 0.118 |
| 3 | C1-N2-C3-C4 -66°; C7-C8-N9-C10 155°; C8-N9-C10-O11 10°; N9-C10-C12-C13 36°; C10-C12-C13-C14 31°; hydrogen bond O22-H···O11 1.91 Å | 0.130 |
| 4 | C1-N2-C3-C4 -66°; C7-C8-N9-C10 150°; C8-N9-C10-O11 -8°; N9-C10-C12-C13 -1°; C10-C12-C13-C14 -50°; hydrogen bond O22-H···N2 1.88 Å | 0.143 |
| 5 | C1-N2-C3-C4 62°; C7-C8-N9-C10 77°; C8-N9-C10-O11 -12°; N9-C10-C12-C13 -115°; C10-C12-C13-C14 109° | 0.170 |

C[Si](C)(C)/C=C/C=N/S(C)(=O)=O

| conformer | shape | energy above the lowest (eV) |
| --- | --- | --- |
| 1 | C1-Si2-C5-C6 -121°; C5-C6-C7-N8 179°; C7-N8-S9-C10 129° | 0.000 |
| 2 | C1-Si2-C5-C6 -120°; C5-C6-C7-N8 6°; C7-N8-S9-C10 -129° | 0.110 |

C[Si](C)(C)/C=C/C=N\S(C)(=O)=O

| conformer | shape | energy above the lowest (eV) |
| --- | --- | --- |
| 1 | C1-Si2-C5-C6 0°; C5-C6-C7-N8 180°; C7-N8-S9-C10 -180° | 0.000 |
| 2 | C1-Si2-C5-C6 -116°; C5-C6-C7-N8 -177°; C7-N8-S9-C10 178° | 0.001 |
| 3 | C1-Si2-C5-C6 60°; C5-C6-C7-N8 180°; C7-N8-S9-C10 180° | 0.046 |

C=C/C=C/S[C@H](C=C)c1ccc(N)cc1

| conformer | shape | energy above the lowest (eV) |
| --- | --- | --- |
| 1 | C1-C2-C3-C4 180°; C3-C4-S5-C6 -149°; C4-S5-C6-C7 -61°; S5-C6-C7-C8 113°; S5-C6-C9-C10 -121° | 0.000 |
| 2 | C1-C2-C3-C4 -179°; C3-C4-S5-C6 149°; C4-S5-C6-C7 -176°; S5-C6-C7-C8 -127°; S5-C6-C9-C10 -131° | 0.012 |
| 3 | C1-C2-C3-C4 -180°; C3-C4-S5-C6 147°; C4-S5-C6-C7 172°; S5-C6-C7-C8 110°; S5-C6-C9-C10 -125° | 0.019 |
| 4 | C1-C2-C3-C4 179°; C3-C4-S5-C6 -151°; C4-S5-C6-C7 74°; S5-C6-C7-C8 -2°; S5-C6-C9-C10 -73° | 0.034 |
| 5 | C1-C2-C3-C4 -179°; C3-C4-S5-C6 148°; C4-S5-C6-C7 178°; S5-C6-C7-C8 -6°; S5-C6-C9-C10 -112° | 0.037 |

C=CO[C@H](/C=C\Cc1ccccc1)c1cccs1

| conformer | shape | energy above the lowest (eV) |
| --- | --- | --- |
| 1 | C1-C2-O3-C4 4°; C2-O3-C4-C5 -73°; O3-C4-C5-C6 -53°; C5-C6-C7-C8 -121°; C6-C7-C8-C9 -72° | 0.000 |
| 2 | C1-C2-O3-C4 -5°; C2-O3-C4-C5 -162°; O3-C4-C5-C6 136°; C5-C6-C7-C8 -113°; C6-C7-C8-C9 52° | 0.006 |
| 3 | C1-C2-O3-C4 6°; C2-O3-C4-C5 -74°; O3-C4-C5-C6 -52°; C5-C6-C7-C8 123°; C6-C7-C8-C9 -50° | 0.013 |
| 4 | C1-C2-O3-C4 -5°; C2-O3-C4-C5 -163°; O3-C4-C5-C6 116°; C5-C6-C7-C8 115°; C6-C7-C8-C9 92° | 0.018 |
| 5 | C1-C2-O3-C4 3°; C2-O3-C4-C5 -73°; O3-C4-C5-C6 -53°; C5-C6-C7-C8 -121°; C6-C7-C8-C9 99° | 0.020 |